# Geometry (calculated, isolated molecules, Å, at the energy minimum)

## C[Si](C)(C)C[Si](C)(C)c1ncc(Br)nc1S(=O)(=O)Nc1nncs1, C12H20BrN5O2S2Si2

44
C[Si](C)(C)C[Si](C)(C)c1ncc(Br)nc1S(=O)(=O)Nc1nncs1 C12H20BrN5O2S2Si2
H 1.1141 2.4606 2.9160
H 2.4022 1.3422 -6.1326
C 1.7599 0.6353 -5.6328
H 1.8206 3.0174 -0.6287
H 1.5035 0.7375 2.9033
C 1.5097 1.6475 2.3037
O -1.0269 0.9060 -2.0133
H 0.5309 3.8668 0.2203
C -1.5480 0.4123 4.1301
H 3.9119 -1.8764 0.3290
C 2.9488 -1.5912 -0.0716
N 0.8698 -1.3271 -5.1348
Si 0.4819 1.4739 0.7590
N 1.1637 -2.0234 -1.5655
Si -1.7801 -0.1726 2.3684
H -4.2172 0.2605 2.2219
C -0.7418 -1.7080 2.0989
H -1.8982 1.1372 0.2851
C 0.6324 -0.8857 -1.1142
H -3.9051 -1.3918 2.7572
O -1.9369 -1.3059 -1.3267
H -3.7104 -0.9632 1.0546
N 2.3881 -0.4827 0.3848
C 2.3128 -2.3758 -1.0376
S 0.6836 1.1139 -4.3732
C -1.3066 1.2227 1.1988
H -1.8366 -0.3659 4.8386
H 0.3238 -1.5220 2.2491
C 0.2515 -0.5548 -4.2938
C 1.1875 -0.0875 -0.1109
Br 3.1073 -3.9745 -1.6199
C -3.5712 -0.6067 2.0766
C 0.7721 2.9567 -0.3323
H -0.5108 0.6805 4.3346
H 0.1559 2.9237 -1.2281
H -0.7709 -2.0894 -3.5025
N 1.7479 -0.6280 -5.9214
H -1.0425 -2.4804 2.8096
S -0.9167 -0.5117 -1.9173
H 2.5467 1.8735 2.0589
H -2.1646 1.2899 4.3326
H -0.8844 -2.1111 1.0948
N -0.7260 -1.0779 -3.4462
H -1.6317 2.1558 1.6770

Rotational constants (GHz): 0.192, 0.120, 0.094

## O=C(O)[C@H](NC1CCC1)C(F)(F)F, C7H10F3NO2

23
O=C(O)[C@H](NC1CCC1)C(F)(F)F C7H10F3NO2
H -0.0236 -0.3892 1.6712
F 3.6581 0.3789 0.7615
C -0.9913 -0.1349 -0.0950
H -1.9444 -2.0141 0.3862
O 0.6119 2.0532 1.8294
H -0.3719 -1.4179 -1.7262
C 1.2335 1.7283 0.8551
C -2.4803 -0.9070 -1.4247
C -2.2416 -1.0067 0.0988
H -2.8312 -1.7969 -1.9391
H -0.7257 0.2252 -2.3212
O 1.8982 2.5861 0.0681
H 1.4716 0.3026 -0.7273
C -0.9891 -0.5310 -1.5845
C 1.3310 0.2854 0.3536
H -3.0159 -0.6438 0.7699
C 2.5719 -0.3809 0.9346
F 2.8027 -1.5525 0.3518
H -3.1316 -0.0716 -1.6740
F 2.4356 -0.5937 2.2457
N 0.1770 -0.5071 0.6836
H 1.8068 3.4617 0.4663
H -1.2517 0.9259 0.0161

Rotational constants (GHz): 1.177, 0.521, 0.444

## CC1=CCC[C@H]1Cc1ccccc1, C13H16

29
CC1=CCC[C@H]1Cc1ccccc1 C13H16
H -1.8005 0.7224 0.5780
H -0.6415 2.8335 -0.7072
C -1.1467 1.4621 1.0485
H -1.7868 2.1705 1.5750
H 1.5928 -1.4478 1.4093
C -0.0667 -0.9322 -1.4943
C 0.9909 1.6877 0.0700
C -0.7357 -2.1590 0.4522
C -0.1190 0.8001 1.9855
C -0.2718 2.1202 0.0181
H -0.5537 -2.4742 1.4720
H 0.0827 1.4679 2.8229
H 2.2426 -0.7760 -0.0748
C -1.1967 -1.3816 -2.1676
C 1.3671 -0.7771 0.5782
H -2.9842 -2.5683 -2.0509
H -1.3672 -1.0797 -3.1918
H 2.0531 0.8652 1.7522
H 2.9525 2.4819 -0.2427
C 1.1669 0.6449 1.1500
C 0.1759 -1.3062 -0.1711
C -2.1054 -2.2182 -1.5281
H 1.8032 2.8517 -1.5347
C 2.1160 2.0892 -0.8238
H 2.4986 1.2355 -1.3880
H -0.4702 -0.1469 2.3938
H -2.5623 -3.2713 0.2861
C -1.8686 -2.6112 -0.2159
H 0.6348 -0.2829 -2.0011

Rotational constants (GHz): 1.380, 0.614, 0.573

## COC(=O)CC(=O)c1cnc(OC(F)(F)F)c(OC#N)c1, C11H7F3N2O5

28
COC(=O)CC(=O)c1cnc(OC(F)(F)F)c(OC#N)c1 C11H7F3N2O5
H 0.6315 -1.0046 -0.4539
O -0.0677 -1.2379 2.1359
O 2.4035 0.7175 -1.5306
F 0.7031 5.0210 -1.0965
C 0.1945 -3.5926 3.2700
C 0.2430 -0.0164 -0.6551
C -2.0639 -0.6065 0.2288
C -1.4752 1.6444 -0.6272
C 2.8339 -0.4885 -1.3393
H -0.0687 -2.9278 4.0874
F 0.0697 4.4695 -3.0776
F 2.1135 5.0082 -2.7132
C 1.0660 0.9384 -1.1962
N 3.2268 -1.5667 -1.1750
C 0.5665 2.2217 -1.4296
H -2.5459 -2.6233 0.6866
O -3.1941 -0.2461 0.4730
H -1.1385 -2.4724 -0.3623
C -1.0754 0.3424 -0.3597
C -0.7191 -2.1469 1.6877
O 1.4515 3.1064 -1.9701
O -0.7006 -3.3924 2.1637
C 1.0596 4.3982 -2.2056
H 0.0686 -4.6291 3.5574
N -0.6652 2.5692 -1.1554
H 1.2175 -3.3981 2.9606
C -1.6488 -2.0395 0.5009
H -2.4862 1.9518 -0.4047

Rotational constants (GHz): 0.571, 0.157, 0.133